**Computed electron affinities of radicals (gas phase, 298.15 K, machine-learned potential, ±2 kJ/mol)**

radical: anion | electron affinity (kJ/mol)
- CC(=O)OC(C=O)C[NH]: CC(=O)OC(C=O)C[NH-] | 141
- CC(=O)O[C](C=O)CC1CCC1: CC(=O)O[C-](C=O)CC1CCC1 | 183
- CC(C)(C)[C](C=O)Cc1ccccc1: CC(C)(C)[C-](C=O)Cc1ccccc1 | 185
- CC(=O)O[C](C=O)CP(C)C: CC(=O)O[C-](C=O)CP(C)C | 188
- CC(=O)O[C](C=O)CN: CC(=O)O[C-](C=O)CN | 194
- [CH2]C(=O)OCC(C=O)C1CCC1: [CH2-]C(=O)OCC(C=O)C1CCC1 | 203
- CC(C)(C)C[C](Br)C=O: CC(C)(C)C[C-](Br)C=O | 207
- CC(=O)OC[C](C=O)C1CCC1: CC(=O)OC[C-](C=O)C1CCC1 | 218
- [CH2]C(=O)OC(C=O)CC1CCC1: [CH2-]C(=O)OC(C=O)CC1CCC1 | 218
- [CH2]C(=O)OC(C=O)CN: [CH2-]C(=O)OC(C=O)CN | 222
- [CH2]C(=O)OC(C=O)CP(C)C: [CH2-]C(=O)OC(C=O)CP(C)C | 223